# Bond dissociation enthalpies, calculated (gas phase, 298.15 K, some bonds left out, machine-learned potential, ±0.5 kcal/mol)

## COCC=CP(C)C

bond  radicals formed        bond dissociation enthalpy (kcal/mol)
C-O   [CH3] + CP(C)C=CC[O]   84.3
C-O   C[O] + [CH2]C=CP(C)C   70.2
C-C   [CH2]OC + [CH]=CP(C)C  96.1
C-P   [CH]=CCOC + C[P]C      85.0
C-P   COCC=C[P]C + [CH3]     70.0
C-H   [CH2]OCC=CP(C)C + [H]  96.5
C-H   CO[CH]C=CP(C)C + [H]   79.9
C-H   COC[C]=CP(C)C + [H]    107.9
C-H   COCC=[C]P(C)C + [H]    102.2
C-H   [CH2]P(C)C=CCOC + [H]  97.7

## COCC=CSC

bond  radicals formed     bond dissociation enthalpy (kcal/mol)
C-O   [CH3] + CSC=CC[O]   83.6
C-O   C[O] + [CH2]C=CSC   67.2
C-C   [CH2]OC + [CH]=CSC  97.5
C-S   [CH]=CCOC + C[S]    85.2
C-S   COCC=C[S] + [CH3]   66.5
C-H   [CH2]OCC=CSC + [H]  96.1
C-H   CO[CH]C=CSC + [H]   78.5
C-H   COC[C]=CSC + [H]    109.2
C-H   COCC=[C]SC + [H]    103.1
C-H   [CH2]SC=CCOC + [H]  94.0

## COCC=Cc1ccc(C#N)cc1

bond  radicals formed                bond dissociation enthalpy (kcal/mol)
C-O   [CH3] + N#Cc1ccc(C=CC[O])cc1   84.0
C-O   C[O] + [CH2]C=Cc1ccc(C#N)cc1   65.8
C-C   [CH2]OC + [CH]=Cc1ccc(C#N)cc1  97.7
C-C   [CH]=CCOC + N#Cc1cc[c]cc1      117.8
C-C   COCC=Cc1cc[c]cc1 + [C]#N       134.6
C-H   [CH2]OCC=Cc1ccc(C#N)cc1 + [H]  96.7
C-H   CO[CH]C=Cc1ccc(C#N)cc1 + [H]   75.4
C-H   COC[C]=Cc1ccc(C#N)cc1 + [H]    109.6
C-H   COCC=[C]c1ccc(C#N)cc1 + [H]    103.2
C-H   COCC=Cc1[c]cc(C#N)cc1 + [H]    112.4
C-H   COCC=Cc1c[c]c(C#N)cc1 + [H]    114.2

## COOC=CC#N

bond  radicals formed     bond dissociation enthalpy (kcal/mol)
C-O   [CH3] + N#CC=CO[O]  72.6
O-O   C[O] + N#CC=C[O]    15.9
C-O   CO[O] + [CH]=CC#N   85.5
C-C   [CH]=COOC + [C]#N   135.7
C-H   COOC=[C]C#N + [H]   109.6

## COOC=CC(N)=O

bond  radicals formed        bond dissociation enthalpy (kcal/mol)
C-O   [CH3] + NC(=O)C=CO[O]  71.3
O-O   C[O] + NC(=O)C=C[O]    15.4
C-O   CO[O] + [CH]=CC(N)=O   83.7
C-C   [CH]=COOC + N[C]=O     103.7
C-N   COOC=C[C]=O + [NH2]    97.1
C-H   COOC=[C]C(N)=O + [H]   113.3
N-H   COOC=CC([NH])=O + [H]  111.3

## COP(=O)(C=CC(C)=O)OC

bond  radicals formed                 bond dissociation enthalpy (kcal/mol)
C-O   [CH3] + COP([O])(=O)C=CC(C)=O   91.0
O-P   C[O] + CO[P](=O)C=CC(C)=O       109.2
C-P   CO[P](=O)OC + [CH]=CC(C)=O      100.3
C-C   [CH]=CP(=O)(OC)OC + C[C]=O      94.1
C-C   COP(=O)(C=C[C]=O)OC + [CH3]     85.5
C-H   [CH2]OP(=O)(C=CC(C)=O)OC + [H]  99.2
C-H   COP(=O)([C]=CC(C)=O)OC + [H]    108.1
C-H   COP(=O)(C=[C]C(C)=O)OC + [H]    105.8
C-H   [CH2]C(=O)C=CP(=O)(OC)OC + [H]  95.5

## COP(=O)(C=CC1CC1)OC

bond  radicals formed                bond dissociation enthalpy (kcal/mol)
C-O   [CH3] + COP([O])(=O)C=CC1CC1   89.4
O-P   C[O] + CO[P](=O)C=CC1CC1       109.0
C-P   CO[P](=O)OC + [CH]=CC1CC1      103.0
C-C   [CH]=CP(=O)(OC)OC + [CH]1CC1   111.4
C-H   [CH2]OP(=O)(C=CC1CC1)OC + [H]  98.9
C-H   COP(=O)([C]=CC1CC1)OC + [H]    108.1
C-H   COP(=O)(C=[C]C1CC1)OC + [H]    105.8
C-H   COP(=O)(C=C[C]1CC1)OC + [H]    95.0
C-H   COP(=O)(C=CC1[CH]C1)OC + [H]   108.7

## COP(=O)(C=CCc1ccccc1)OC

bond  radicals formed                    bond dissociation enthalpy (kcal/mol)
C-O   [CH3] + COP([O])(=O)C=CCc1ccccc1   90.3
O-P   C[O] + CO[P](=O)C=CCc1ccccc1       109.4
C-P   CO[P](=O)OC + [CH]=CCc1ccccc1      103.9
C-C   [CH]=CP(=O)(OC)OC + [CH2]c1ccccc1  90.0
C-C   [CH2]C=CP(=O)(OC)OC + [c]1ccccc1   88.8
C-H   [CH2]OP(=O)(C=CCc1ccccc1)OC + [H]  98.9
C-H   COP(=O)([C]=CCc1ccccc1)OC + [H]    108.1
C-H   COP(=O)(C=[C]Cc1ccccc1)OC + [H]    106.3
C-H   COP(=O)(C=C[CH]c1ccccc1)OC + [H]   81.7
C-H   COP(=O)(C=CCc1[c]cccc1)OC + [H]    112.8
C-H   COP(=O)(C=CCc1c[c]ccc1)OC + [H]    112.7
C-H   COP(=O)(C=CCc1cc[c]cc1)OC + [H]    113.0